## Isomers (computed, gas phase, 298.15 K, ±0.3 kcal/mol)

### C9H12ClN

isomer: enthalpy above the lowest of these (kcal/mol)
C=C[C@H](CCl)C[C@H](C#N)C=C: 0.4
C=C[C@H](CCl)C[C@@H](C#N)C=C: 0.0

### C6H8ClNS

N#C[C@]1(Cl)CCCSC1: 2.4
CCc1nscc1CCl: 0.0